**Bond dissociation enthalpies of O=C(Oc1ccc(C(F)F)cc1C(=O)O)c1ccnnc1 (calculated, gas phase, 298.15 K, machine-learned potential, ±0.03 eV)**

| bond | radicals formed | bond dissociation enthalpy (eV) |
| --- | --- | --- |
| C-H | O=C(Oc1[c]cc(C(F)F)cc1C(=O)O)c1ccnnc1 + [H] | 5.016 |
| C-H | O=C(Oc1ccc(C(F)F)[c]c1C(=O)O)c1ccnnc1 + [H] | 4.957 |
| C-H | O=C(Oc1c[c]c(C(F)F)cc1C(=O)O)c1ccnnc1 + [H] | 4.945 |
| C-H | O=C(Oc1ccc(C(F)F)cc1C(=O)O)c1[c]cnnc1 + [H] | 4.893 |
| O-H | [O]C(=O)c1cc(C(F)F)ccc1OC(=O)c1ccnnc1 + [H] | 4.793 |
| C-H | O=C(Oc1ccc(C(F)F)cc1C(=O)O)c1[c]nncc1 + [H] | 4.759 |
| C-O | O=[C]c1cc(C(F)F)ccc1OC(=O)c1ccnnc1 + [OH] | 4.743 |
| C-H | O=C(Oc1ccc(C(F)F)cc1C(=O)O)c1c[c]nnc1 + [H] | 4.735 |
| C-F | O=C(Oc1ccc([CH]F)cc1C(=O)O)c1ccnnc1 + [F] | 4.667 |
| C-C | O=C(Oc1[c]cc(C(F)F)cc1)c1ccnnc1 + O=[C]O | 4.608 |
| C-C | O=C(Oc1cc[c]cc1C(=O)O)c1ccnnc1 + F[CH]F | 4.596 |
| C-C | O=[C]Oc1ccc(C(F)F)cc1C(=O)O + [c]1ccnnc1 | 4.583 |
| C-O | [O]C(=O)c1ccnnc1 + O=C(O)c1[c]ccc(C(F)F)c1 | 4.432 |
| C-H | O=C(Oc1ccc([C](F)F)cc1C(=O)O)c1ccnnc1 + [H] | 4.083 |
| C-O | O=[C]c1ccnnc1 + [O]c1ccc(C(F)F)cc1C(=O)O | 3.345 |